Relaxed molecules: calculated positions (Å); atoms in the order of the SMILES, hydrogens last

| atom | x (Å) | y (Å) | z (Å) |
| --- | --- | --- | --- |
| C1 | 0.564 | 0.740 | 1.598 |
| O2 | -0.273 | 0.209 | 0.557 |
| C3 | 0.391 | -0.180 | -0.517 |
| O4 | 1.591 | -0.119 | -0.666 |
| C5 | -0.424 | -0.736 | -1.616 |
| O6 | -1.696 | -0.900 | -1.698 |
| O7 | -2.509 | -0.553 | -0.714 |
| H8 | -0.116 | 1.006 | 2.398 |
| H9 | 1.102 | 1.612 | 1.236 |
| H10 | 1.276 | -0.013 | 1.924 |
| H11 | 0.095 | -1.068 | -2.502 |

SMILES: COC(=O)/C=[O+]\[O-]

| atom | x (Å) | y (Å) | z (Å) |
| --- | --- | --- | --- |
| C1 | -1.337 | 0.114 | -1.380 |
| S2 | 0.285 | -0.667 | -1.456 |
| C3 | 1.140 | 0.378 | -0.266 |
| C4 | 0.674 | 0.280 | 1.179 |
| N5 | 0.236 | -0.938 | 1.576 |
| O6 | 0.748 | 1.241 | 1.920 |
| H7 | -1.265 | 1.158 | -1.676 |
| H8 | -1.757 | 0.041 | -0.378 |
| H9 | -1.982 | -0.413 | -2.079 |
| H10 | 2.190 | 0.085 | -0.301 |
| H11 | 1.073 | 1.424 | -0.558 |
| H12 | 0.087 | -1.665 | 0.901 |
| H13 | -0.093 | -1.040 | 2.518 |

SMILES: CSCC(N)=O

| atom | x (Å) | y (Å) | z (Å) |
| --- | --- | --- | --- |
| C1 | 1.111 | -2.590 | 0.282 |
| C2 | 0.497 | -1.429 | 0.997 |
| O3 | 1.041 | -0.876 | 1.934 |
| C4 | -0.881 | -0.971 | 0.541 |
| C5 | -0.975 | 0.545 | 0.376 |
| O6 | -0.500 | 1.277 | 1.457 |
| S7 | -0.064 | 0.957 | -1.141 |
| C8 | 0.032 | 2.717 | -1.105 |
| O9 | -0.878 | 0.550 | -2.253 |
| O10 | 1.266 | 0.424 | -1.007 |
| H11 | 0.424 | -3.436 | 0.289 |
| H12 | 1.277 | -2.303 | -0.756 |
| H13 | 2.051 | -2.861 | 0.751 |
| H14 | -1.588 | -1.266 | 1.319 |
| H15 | -1.175 | -1.460 | -0.388 |
| H16 | -2.005 | 0.841 | 0.169 |
| H17 | 0.192 | 0.739 | 1.879 |
| H18 | 0.546 | 3.021 | -0.200 |
| H19 | -0.973 | 3.126 | -1.150 |
| H20 | 0.598 | 2.994 | -1.992 |

SMILES: CC(=O)C[C@@H](O)S(C)(=O)=O